Conformers, calculated (gas phase, atoms numbered as in the SMILES, hydrogens last, ±0.4 kJ/mol)

C[C@H]1CCC[C@@H](C(C)(C)C)[C@H]1C(=O)Nc1ccccc1

conformer	shape	relative energy (kJ/mol)
1	C5-C6-C7-C8 55°; C6-C11-C12-O13 59°; C11-C12-N14-C15 -178°; C12-N14-C15-C16 178°; C1 on C2 equatorial; C7 on C6 equatorial; C12 on C11 axial	0.0
2	C5-C6-C7-C8 179°; C6-C11-C12-O13 -114°; C11-C12-N14-C15 -178°; C12-N14-C15-C16 177°; C1 on C2 equatorial; C7 on C6 equatorial; C12 on C11 axial	9.7
3	C5-C6-C7-C8 58°; C6-C11-C12-O13 -115°; C11-C12-N14-C15 -174°; C12-N14-C15-C16 169°; C1 on C2 equatorial; C7 on C6 equatorial; C12 on C11 axial	9.9

CC(C)(C)[C@H]1CSC[C@@H]1Cl

conformer	shape	relative energy (kJ/mol)
1	C1-C2-C5-C6 161°	0.0
2	C1-C2-C5-C6 -50°	3.5

CC(=O)CCC(=O)c1ccc(Cl)cc1

conformer	shape	relative energy (kJ/mol)
1	C1-C2-C4-C5 -154°; C2-C4-C5-C6 66°; C4-C5-C6-O7 4°; C5-C6-C8-C9 179°	0.0
2	C1-C2-C4-C5 -180°; C2-C4-C5-C6 180°; C4-C5-C6-O7 0°; C5-C6-C8-C9 0°	3.9
3	C1-C2-C4-C5 -174°; C2-C4-C5-C6 -178°; C4-C5-C6-O7 0°; C5-C6-C8-C9 0°	4.0
4	C1-C2-C4-C5 172°; C2-C4-C5-C6 -68°; C4-C5-C6-O7 -39°; C5-C6-C8-C9 -30°	4.5

CC(C)[C@H]1C[C@](C)(B(O)O)CCN1

conformer	shape	relative energy (kJ/mol)
1	C1-C2-C4-C5 -55°; C5-C6-B8-O9 31°; C6-B8-O9-H27 -5°; C6-B8-O10-H28 -176°; C2 on C4 equatorial; C7 on C6 equatorial; B8 on C6 axial	0.0
2	C1-C2-C4-C5 175°; C5-C6-B8-O9 33°; C6-B8-O9-H27 -5°; C6-B8-O10-H28 5°; C2 on C4 equatorial; C7 on C6 equatorial; B8 on C6 axial	11.3
3	C1-C2-C4-C5 50°; C5-C6-B8-O9 -153°; C6-B8-O9-H27 -176°; C6-B8-O10-H28 175°; C2 on C4 equatorial; C7 on C6 equatorial; B8 on C6 axial	13.4
4	C1-C2-C4-C5 -53°; C5-C6-B8-O9 -150°; C6-B8-O9-H27 -176°; C6-B8-O10-H28 176°	38.7
5	C1-C2-C4-C5 175°; C5-C6-B8-O9 17°; C6-B8-O9-H27 177°; C6-B8-O10-H28 -177°	45.7

CP(C)C[C@H](O)[C@H](O)[N+](=O)[O-]

conformer	shape	relative energy (kJ/mol)
1	C1-P2-C4-C5 -175°; P2-C4-C5-O6 -66°; C4-C5-O6-H21 -62°; C4-C5-C7-O8 170°; C5-C7-O8-H23 -32°; hydrogen bond O6-H···O11 2.21 Å; hydrogen bond O8-H···O6 2.10 Å	0.0
2	C1-P2-C4-C5 -172°; P2-C4-C5-O6 -167°; C4-C5-O6-H21 -62°; C4-C5-C7-O8 172°; C5-C7-O8-H23 -34°; hydrogen bond O6-H···O11 2.20 Å; hydrogen bond O8-H···O6 2.12 Å	1.1
3	C1-P2-C4-C5 -99°; P2-C4-C5-O6 61°; C4-C5-O6-H21 -92°; C4-C5-C7-O8 75°; C5-C7-O8-H23 -56°; hydrogen bond O6-H···O8 2.21 Å	2.3
4	C1-P2-C4-C5 -91°; P2-C4-C5-O6 60°; C4-C5-O6-H21 178°; C4-C5-C7-O8 -51°; C5-C7-O8-H23 -166°; hydrogen bond O6-H···O11 2.03 Å	3.4
5	C1-P2-C4-C5 174°; P2-C4-C5-O6 -62°; C4-C5-O6-H21 47°; C4-C5-C7-O8 176°; C5-C7-O8-H23 -49°	3.7

C#CCOC(=O)OCc1cccs1

conformer	shape	relative energy (kJ/mol)
1	C2-C3-O4-C5 -79°; C3-O4-C5-O6 -4°; O4-C5-O7-C8 -177°; C5-O7-C8-C9 82°; O7-C8-C9-C10 -90°	0.0
2	C2-C3-O4-C5 -81°; C3-O4-C5-O6 -2°; O4-C5-O7-C8 178°; C5-O7-C8-C9 -84°; O7-C8-C9-C10 -101°	0.4
3	C2-C3-O4-C5 -178°; C3-O4-C5-O6 0°; O4-C5-O7-C8 -176°; C5-O7-C8-C9 82°; O7-C8-C9-C10 -92°	0.6
4	C2-C3-O4-C5 179°; C3-O4-C5-O6 0°; O4-C5-O7-C8 -178°; C5-O7-C8-C9 85°; O7-C8-C9-C10 100°	0.9
5	C2-C3-O4-C5 -80°; C3-O4-C5-O6 -3°; O4-C5-O7-C8 179°; C5-O7-C8-C9 -176°; O7-C8-C9-C10 -104°	4.2